Computed bond dissociation enthalpy by substituent (gas phase, 298.15 K, from a machine-learned potential, ±3 kJ/mol)

substituent	molecule	product	bond dissociation enthalpy (kJ/mol)
amino	NCNS(=O)(=O)c1cccc(-c2ccccc2)c1	N[CH]NS(=O)(=O)c1cccc(-c2ccccc2)c1 + [H]	379.5
mercapto	O=S(=O)(NCS)c1cccc(-c2ccccc2)c1	O=S(=O)(N[CH]S)c1cccc(-c2ccccc2)c1 + [H]	384.6
methyl	CCNS(=O)(=O)c1cccc(-c2ccccc2)c1	C[CH]NS(=O)(=O)c1cccc(-c2ccccc2)c1 + [H]	395.1
hydroxy	O=S(=O)(NCO)c1cccc(-c2ccccc2)c1	O=S(=O)(N[CH]O)c1cccc(-c2ccccc2)c1 + [H]	398.0
H	CNS(=O)(=O)c1cccc(-c2ccccc2)c1	[CH2]NS(=O)(=O)c1cccc(-c2ccccc2)c1 + [H]	401.1
chloro	O=S(=O)(NCCl)c1cccc(-c2ccccc2)c1	O=S(=O)(N[CH]Cl)c1cccc(-c2ccccc2)c1 + [H]	401.3
bromo	O=S(=O)(NCBr)c1cccc(-c2ccccc2)c1	O=S(=O)(N[CH]Br)c1cccc(-c2ccccc2)c1 + [H]	403.2
fluoro	O=S(=O)(NCF)c1cccc(-c2ccccc2)c1	O=S(=O)(N[CH]F)c1cccc(-c2ccccc2)c1 + [H]	418.7